**Calculated isomers (isolated molecules, 298.15 K, from a machine-learned potential, ±0.2 kcal/mol)**

C8H15Br

isomer                    relative enthalpy (kcal/mol)
CC(C)[C@@H]1CCC[C@@H]1Br  0.0
CC(C)[C@@H]1CCC[C@H]1Br   1.1

C13H22N2OS

isomer                               relative enthalpy (kcal/mol)
O=C(N[C@@]12CCN[C@@H]1CSC2)C1CCCCC1  0.0
O=C(N[C@@]12CCN[C@H]1CSC2)C1CCCCC1   7.4